Bond dissociation enthalpies of CC#CCBC#N (computed, gas phase, 298.15 K, ±0.019 eV)

bond: radicals formed, bond dissociation enthalpy (eV)
- C-H: CC#C[CH]BC#N + hydrogen atom ([H]), 3.389
- C-H: [CH2]C#CCBC#N + hydrogen atom ([H]), 3.956
- C-B: [CH2]C#CC + [BH]C#N, 3.965
- B-H: CC#CC[B]C#N + hydrogen atom ([H]), 4.521
- C-C: [C]#CC + [CH2]BC#N, 4.988
- C-C: methyl radical ([CH3]) + [C]#CCBC#N, 5.471
- C-B: [BH]CC#CC + [C]#N, 6.027